Enthalpies of isomers (computed, isolated molecules, 298.15 K):

**C8H10N2O2 (±0.5 kcal/mol)**

| isomer | enthalpy above the lowest of these (kcal/mol) |
| --- | --- |
| C=C[C@@H](CC(=O)O)N/C=C\C#N | 0.0 |
| C=C[C@@H](N/C=C\CC#N)C(=O)O | 8.8 |
| C=C[C@@H](O/C=C\CC#N)C(N)=O | 12.5 |
| C=CO[C@@H](C#N)/C=C/NC(C)=O | 17.9 |
| C=C[C@@H](C#CC)N/C=C\[N+](=O)[O-] | 107.9 |

**C6H12N2O (±0.4 kcal/mol)**

| isomer | enthalpy above the lowest of these (kcal/mol) |
| --- | --- |
| CC(=O)N/C=C\N(C)C | 0.0 |
| CC(=O)C/N=C/N(C)C | 5.7 |
| NC/C=C/C(=O)CCN | 6.9 |
| NCC/C=C/C(=O)CN | 7.2 |
| CC(=O)/C=N/CN(C)C | 15.6 |
| C=C[C@@H](O)N/C=C/CN | 22.4 |

**C15H22N4O3S (±0.3 kcal/mol)**

| isomer | enthalpy above the lowest of these (kcal/mol) |
| --- | --- |
| CCO[C@@H]1CCC[C@@H](COc2sccc2[C@@H](O)c2nnn[nH]2)C1 | 0.0 |
| CCO[C@@H]1CCC[C@@H](COc2sccc2[C@H](O)c2nnn[nH]2)C1 | 0.8 |
| CCO[C@@H]1CCC[C@H](COc2sccc2[C@H](O)c2nnn[nH]2)C1 | 1.3 |
| CCO[C@@H]1CCC[C@H](COc2sccc2[C@@H](O)c2nnn[nH]2)C1 | 2.2 |

**C12H17F3N2O5 (±0.3 kcal/mol)**

| isomer | enthalpy above the lowest of these (kcal/mol) |
| --- | --- |
| CC(=O)N[C@@]1(/C=N/OC(=O)O)[C@@H](O)[C@H](C)CC[C@H]1C(F)(F)F | 0.0 |
| CC(=O)N[C@@]1(/C=N/OC(=O)O)[C@@H](C(F)(F)F)CC[C@H](C)[C@@H]1O | 0.1 |
| CC(=O)N[C@@]1(/C=N\OC(=O)O)[C@@H](C(F)(F)F)CC[C@H](C)[C@@H]1O | 2.0 |
| CC(=O)N[C@@]1(/C=N\OC(=O)O)[C@H](O)[C@@H](C)CC[C@@H]1C(F)(F)F | 4.8 |

**C7H15NO3 (±0.2 kcal/mol)**

| isomer | enthalpy above the lowest of these (kcal/mol) |
| --- | --- |
| CO[C@@]1(NO)CCOC[C@H]1C | 0.0 |
| CO[C@@]1(NO)CCOC[C@@H]1C | 0.1 |

**C8H11BrO (±0.2 kcal/mol)**

| isomer | enthalpy above the lowest of these (kcal/mol) |
| --- | --- |
| C=CC[C@@H]1CC[C@H](Br)C1=O | 0.0 |
| C=CC[C@@H]1CC[C@@H](Br)C1=O | 1.0 |

**C9H11NO (±0.2 kcal/mol)**

| isomer | enthalpy above the lowest of these (kcal/mol) |
| --- | --- |
| N#CC/C=C/C(=O)CC1CC1 | 0.0 |
| N#CC/C=C\C(=O)CC1CC1 | 1.4 |

**C13H20ClN3O (±0.3 kcal/mol)**

| isomer | enthalpy above the lowest of these (kcal/mol) |
| --- | --- |
| CCC1(C(=O)N[C@@H]2C[C@@H](Cl)CCN[C@@H]2C#N)CC1 | 0.0 |
| CCC1(C(=O)N[C@@H]2C[C@H](Cl)CCN[C@H]2C#N)CC1 | 0.4 |
| CCC1(C(=O)N[C@@H]2C[C@H](Cl)CCN[C@@H]2C#N)CC1 | 0.5 |
| CCC1(C(=O)N[C@@H]2C[C@@H](Cl)CCN[C@H]2C#N)CC1 | 0.6 |